Tautomeric equilibria (calculated, gas phase, 298.15 K, ±1 to 3 kJ/mol)

tautomer A: tautomer B | ΔH (A to B) (kJ/mol) | ΔG (A to B) (kJ/mol) | B at equilibrium (%)
CSC=CC(C=O)c1ccc(C#N)cc1: CSC=CC(=CO)c1ccc(C#N)cc1 | 4.7 | 6.3 | 7
O=C(C1CC1)C(F)(F)F: OC(=C1CC1)C(F)(F)F | 83.3 | 82.8 | <1
C#CC(CCC#N)=NO: C#CC(CCC#N)N=O | 78.2 | 78.6 | <1
CC(C)(C)c1ccc2ccc(N)cc2n1: CC(C)(C)c1ccc2ccc(=N)cc-2[nH]1 | 103.1 | 102.6 | <1
O=C(Br)CCl: OC(Br)=CCl | 68.0 | 69.8 | <1
O=C(OC[N+](=O)[O-])c1cccc([N+](=O)[O-])c1: O=C(OC=[N+]([O-])O)c1cccc([N+](=O)[O-])c1 | 67.3 | 64.3 | <1